Reaction enthalpies from bond strengths, computed (isolated molecules, 298.15 K, bond dissociation enthalpies in kcal/mol, from a machine-learned potential, ±0.5 kcal/mol)

CC=CCOS(C)(=O)=O + C → COS(C)(=O)=O + CC=CC
Broken: O-C in CC=CCOS(C)(=O)=O 72.9, C-H in C 104.7
Formed: O-C in COS(C)(=O)=O 85.9, C-H in CC=CC 87.1
ΔH = 177.6 - 173.0 = 4.6 kcal/mol

CCC=CCOOC + C → CCC=CCOC + CO
Broken: O-O in CCC=CCOOC 38.8, C-H in C 104.7
Formed: O-C in CCC=CCOC 83.8, O-H in CO 104.7
ΔH = 143.5 - 188.5 = -45.0 kcal/mol

CCC=CCOS(C)(=O)=O + ClCl → Cl + CCC=CC(Cl)OS(C)(=O)=O
Broken: H-C in CCC=CCOS(C)(=O)=O 85.9, Cl-Cl in ClCl 57.8
Formed: H-Cl in Cl 103.0, C-Cl in CCC=CC(Cl)OS(C)(=O)=O 71.3
ΔH = 143.7 - 174.3 = -30.6 kcal/mol

CCCC=CCC(=O)OC + OO → CCCC=CCO + COC(=O)O
Broken: C-C in CCCC=CCC(=O)OC 78.7, O-O in OO 50.1
Formed: C-O in CCCC=CCO 79.4, C-O in COC(=O)O 111.9
ΔH = 128.8 - 191.3 = -62.5 kcal/mol